Bonds broken and formed, calculated (isolated molecules, 298.15 K, bond dissociation enthalpies in kcal/mol, from a machine-learned potential, ±0.6 kcal/mol)

COC(=O)CNC(=O)C(N)C#N + N -> COC(=O)CN + N#CC(N)C(N)=O
Broken: C-N in COC(=O)CNC(=O)C(N)C#N 94.9, N-H in N 107.2
Formed: C-N in COC(=O)CN 82.4, N-H in N#CC(N)C(N)=O 114.6
ΔH = 202.1 - 197.0 = 5.1 kcal/mol